# Tautomeric equilibria, computed (gas phase, 298.15 K, ±3 kJ/mol)

tautomer A: tautomer B | ΔH (A to B) (kJ/mol) | ΔG (A to B) (kJ/mol)
- N#CCOC(=O)C(O)c1ccccc1: N#CCOC(O)=C(O)c1ccccc1 | 93.3 | 93.0
- N#CCOC(=O)C(O)c1ccccc1: N#CCOC(O)C(=O)c1ccccc1 | 32.1 | 34.2